Conformers (computed, isolated molecules, atoms numbered as in the SMILES, hydrogens last, ±0.4 kJ/mol):

**C=C[C@H](CC(C)=O)S/C=C/CC(C)=O**

conformer: shape | relative energy (kJ/mol)
1: C1-C2-C3-C4 10°; C2-C3-C4-C5 170°; C3-C4-C5-C6 148°; C2-C3-S8-C9 67°; C3-S8-C9-C10 124° | 0.0
2: C1-C2-C3-C4 9°; C2-C3-C4-C5 167°; C3-C4-C5-C6 136°; C2-C3-S8-C9 -158°; C3-S8-C9-C10 -132° | 1.4
3: C1-C2-C3-C4 -121°; C2-C3-C4-C5 72°; C3-C4-C5-C6 -160°; C2-C3-S8-C9 -64°; C3-S8-C9-C10 -145° | 7.3
4: C1-C2-C3-C4 -117°; C2-C3-C4-C5 -172°; C3-C4-C5-C6 -59°; C2-C3-S8-C9 74°; C3-S8-C9-C10 -103° | 9.2
5: C1-C2-C3-C4 11°; C2-C3-C4-C5 61°; C3-C4-C5-C6 47°; C2-C3-S8-C9 69°; C3-S8-C9-C10 -90° | 12.2

**C=C[C@H](CC(C)=O)S/C=C/N(C)C**

1: C1-C2-C3-C4 13°; C2-C3-C4-C5 59°; C3-C4-C5-C6 47°; C2-C3-S8-C9 62°; C3-S8-C9-C10 111° | 0.0
2: C1-C2-C3-C4 -118°; C2-C3-C4-C5 -174°; C3-C4-C5-C6 -56°; C2-C3-S8-C9 76°; C3-S8-C9-C10 -102° | 0.2
3: C1-C2-C3-C4 -130°; C2-C3-C4-C5 177°; C3-C4-C5-C6 -45°; C2-C3-S8-C9 -65°; C3-S8-C9-C10 -105° | 2.5
4: C1-C2-C3-C4 -119°; C2-C3-C4-C5 172°; C3-C4-C5-C6 120°; C2-C3-S8-C9 63°; C3-S8-C9-C10 -99° | 4.1
5: C1-C2-C3-C4 -111°; C2-C3-C4-C5 64°; C3-C4-C5-C6 -117°; C2-C3-S8-C9 68°; C3-S8-C9-C10 -101° | 5.2